## Electron affinities of radicals (computed, isolated molecules, 298.15 K, ±2 kJ/mol)

radical             anion                electron affinity (kJ/mol)
[C]#Cc1cccc(CCC)c1  [C-]#Cc1cccc(CCC)c1  304.7